Distorted molecules: computed positions (Å) and forces (kJ/mol/Å, ±0.9); atoms in the order of the SMILES, hydrogens last

CS(=O)(=O)/C=C(/c1ccc(F)cc1)C1CC1:

Energy above the relaxed shape: 645.6 kJ/mol

29
positions, forces
C 0.018 2.702 -2.582 562.3 -624.1 -379.5
S 1.161 2.779 -1.307 432.9 -436.4 -311.0
O 1.118 4.077 -0.853 15.0 418.9 156.3
O 2.439 2.197 -1.850 -266.6 125.8 125.5
C 0.570 1.817 -0.061 -141.9 -360.2 214.2
C 0.418 0.402 -0.075 151.4 171.7 -87.2
C -0.221 -0.321 1.106 339.2 -12.9 -57.3
C -1.551 -0.169 1.350 -255.0 88.0 -126.6
C -2.222 -0.791 2.451 -459.8 339.0 -430.4
C -1.518 -1.489 3.277 346.9 -209.9 177.5
F -2.092 -2.082 4.315 -3.9 -33.7 54.9
C -0.121 -1.678 3.084 305.3 72.5 -179.3
C 0.702 -1.128 1.952 -2862.6 194.5 576.1
C 0.981 -0.414 -1.238 -289.5 -421.2 242.1
C 1.163 -2.120 -1.028 -380.4 349.3 43.6
C -0.131 -1.550 -1.787 624.6 130.8 -179.5
H -0.116 1.577 -2.970 40.3 200.3 116.0
H 0.486 3.124 -3.437 -12.3 119.7 -46.4
H -0.806 2.946 -2.220 -702.9 288.0 228.4
H 0.275 2.389 0.841 4.5 -41.8 -74.4
H -2.218 0.437 0.548 170.0 -137.1 203.9
H -3.405 -0.649 2.437 277.7 -50.5 57.8
H 0.470 -2.218 3.808 -38.0 -24.7 31.0
H 1.488 -1.165 1.800 2235.0 -147.7 -382.6
H 1.695 -0.066 -1.923 39.6 81.3 -69.2
H 1.914 -2.604 -1.593 61.7 -19.5 -23.7
H 0.851 -2.453 -0.002 83.3 11.3 -129.1
H -1.008 -1.621 -1.241 -163.6 7.2 36.7
H 0.018 -1.449 -2.937 -113.1 -78.8 212.0

O=CN[C@@H](B(O)O)C(=O)O:

Energy above the relaxed shape: 758.3 kJ/mol

16
positions, forces
O -1.339 1.905 -1.396 535.8 -20.1 -50.8
C -0.014 1.836 -1.492 -201.7 49.6 143.6
N 0.742 1.002 -0.690 -105.4 74.2 18.1
C 0.080 0.300 0.520 797.0 -690.0 -1265.2
B -0.779 -0.901 -0.096 -599.0 -557.5 -287.6
O -1.969 -0.706 -1.110 480.4 439.1 376.6
O -0.859 -2.425 0.267 1373.7 1512.1 1422.2
C 1.123 -0.263 1.192 902.6 -724.1 353.3
O 2.317 -0.561 0.734 -483.2 244.3 124.2
O 0.817 -0.966 2.407 -44.3 224.7 -175.9
H 0.682 2.581 -2.076 -174.5 -147.0 52.7
H 1.794 0.837 -0.792 -205.1 35.8 30.4
H -0.459 0.729 1.023 -977.7 894.1 872.7
H -1.872 0.481 -1.082 -59.7 -359.6 -85.5
H -1.280 -2.798 -0.241 -1219.5 -1008.8 -1456.5
H 1.632 -1.364 2.762 -19.5 33.2 -72.4

CP(C)C[C@@H](C(=O)O)c1ccc(C(F)(F)F)cc1:

Energy above the relaxed shape: 910.8 kJ/mol

32
positions, forces
C 3.809 -1.490 1.375 -1234.8 -512.7 244.1
P 2.375 -0.900 0.171 181.4 196.5 -130.5
C 1.932 0.808 0.814 466.2 -246.7 129.4
C 0.869 -1.660 0.648 306.6 -628.2 134.2
C -0.198 -1.815 -0.356 422.1 689.9 -383.1
C -1.198 -2.456 0.165 -856.7 -1124.1 527.7
O -1.363 -2.954 1.349 24.3 317.2 -484.7
O -1.984 -3.217 -0.985 -232.3 62.4 335.8
C -0.722 -0.291 -0.524 26.0 -433.4 31.8
C -1.483 0.326 0.414 86.3 -577.4 645.0
C -1.792 1.570 0.434 -179.1 611.6 -318.3
C -1.613 2.332 -0.885 -0.5 -139.4 450.9
C -2.199 3.729 -0.916 753.2 -115.1 -208.0
F -2.126 4.409 0.199 1.5 35.0 -6.2
F -3.279 3.717 -1.437 -802.7 21.7 -144.5
F -1.465 4.361 -2.025 38.9 35.5 212.7
C -1.004 1.674 -1.888 8.0 -181.9 151.2
C -0.502 0.275 -1.648 -37.9 579.6 -556.1
H 4.397 -0.839 1.253 872.9 809.3 -164.7
H 3.873 -2.464 1.084 111.7 -230.3 -49.1
H 3.242 -1.375 2.336 108.0 -40.4 -32.8
H 2.829 1.419 0.859 62.5 -19.3 20.6
H 1.485 0.934 1.731 -93.4 -53.4 244.3
H 1.407 1.379 0.237 -340.4 253.5 -406.7
H 0.776 -1.434 1.697 -157.5 20.3 16.7
H 1.186 -2.965 0.768 -39.2 329.4 -6.5
H 0.064 -2.210 -1.425 -13.3 76.5 214.0
H -2.940 -3.648 -0.589 410.1 188.5 -109.8
H -1.522 -0.428 1.453 -50.4 244.3 -257.8
H -2.382 2.166 1.126 33.5 -73.3 54.8
H -1.021 2.180 -2.799 69.0 20.2 -160.4
H -0.051 -0.031 -2.565 55.8 -115.5 6.1

C=C/C=C(/C=O)CC#N:

Energy above the relaxed shape: 54.6 kJ/mol

16
positions, forces
C 0.680 -1.880 1.988 130.1 -7.8 319.2
C 0.370 -0.791 1.319 -20.3 103.0 -82.8
C -0.106 -0.918 -0.062 6.1 597.3 196.6
C -0.473 0.210 -0.772 31.7 -303.4 -103.7
C -0.952 -0.082 -2.146 -29.0 93.9 -91.5
O -1.296 0.793 -2.942 33.5 -99.0 87.4
C -0.384 1.624 -0.407 -117.0 134.0 172.8
C 0.939 2.107 -0.049 370.6 62.4 92.6
N 2.049 2.415 0.258 -330.7 -80.0 -89.2
H 1.081 -1.838 3.052 -62.6 9.4 -146.9
H 0.636 -2.855 1.600 -22.3 -97.9 -68.7
H 0.495 0.212 1.790 -19.9 -89.2 -56.6
H -0.189 -1.822 -0.471 -35.4 -336.9 -154.3
H -0.977 -1.154 -2.459 1.2 42.4 29.6
H -0.769 2.246 -1.214 -3.5 -13.9 -11.4
H -1.054 1.827 0.490 67.4 -14.5 -93.3

O=C(O)c1cccc(C2CC2)c1:

Energy above the relaxed shape: 308.5 kJ/mol

22
positions, forces
O 0.966 -2.752 -1.665 -73.2 388.5 11.6
C 0.733 -1.603 -2.234 108.6 -778.7 321.7
O 0.836 -1.700 -3.498 -12.2 242.6 -479.9
C 0.298 -0.424 -1.517 121.6 148.6 -65.9
C 0.102 0.799 -2.194 114.5 -526.2 -574.1
C -0.311 1.869 -1.596 -262.4 540.9 59.0
C -0.613 1.892 -0.216 173.2 -131.1 -108.3
C -0.195 0.709 0.414 -180.2 210.7 552.7
C -0.454 0.728 1.951 276.8 -457.0 -135.6
C -0.905 -0.499 2.700 -55.8 -160.2 -178.4
C 0.538 -0.093 2.954 -237.5 32.6 -249.4
C 0.298 -0.422 -0.119 -62.6 -97.9 -360.9
H 1.125 -2.531 -3.955 -39.6 77.4 191.7
H 0.135 0.722 -3.465 10.4 41.2 376.4
H -0.554 2.676 -2.342 18.7 -26.8 143.6
H -0.973 2.719 0.394 -0.7 -17.9 -53.2
H -0.750 1.554 2.393 -132.4 403.5 141.9
H -1.650 -0.348 3.492 37.8 -23.2 -44.8
H -1.146 -1.400 1.921 74.0 187.9 233.8
H 1.252 -0.650 2.397 61.5 -25.4 4.3
H 0.816 0.420 3.833 18.3 19.9 74.4
H 0.397 -1.414 0.230 41.1 -49.5 139.6

CC#CC=C=CCCF:

Energy above the relaxed shape: 23.2 kJ/mol

18
positions, forces
C 3.422 -2.379 -0.333 173.0 -145.1 76.1
C 2.732 -1.135 -0.409 5.0 -81.1 -14.8
C 2.065 -0.153 -0.511 -104.6 220.8 9.9
C 1.356 1.108 -0.526 54.9 -7.4 -27.1
C 0.052 1.207 -0.569 -33.5 -34.8 26.6
C -1.249 1.255 -0.555 -47.1 29.4 -157.5
C -2.094 1.336 0.660 -99.9 167.1 34.6
C -3.063 0.213 0.792 36.9 -100.7 -91.0
F -3.967 0.207 -0.274 9.4 20.6 21.6
H 3.805 -2.547 0.713 -40.6 13.3 -88.7
H 4.341 -2.368 -0.967 -73.8 -7.7 30.1
H 2.817 -3.270 -0.591 19.4 66.5 -0.1
H 1.905 2.050 -0.563 18.4 -37.4 6.2
H -1.774 1.284 -1.545 43.8 -9.3 95.4
H -2.706 2.292 0.685 67.7 -86.4 -30.9
H -1.486 1.401 1.549 29.9 -23.1 30.9
H -2.549 -0.745 0.751 7.9 -8.4 -1.7
H -3.607 0.249 1.700 -66.5 23.9 80.5